Bond dissociation enthalpy by substituent, computed (gas phase, 298.15 K, ±0.6 kcal/mol):

substituent: molecule | product | bond dissociation enthalpy (kcal/mol)
propynyl: CC#CC(=O)Cc1ccc(C(F)(F)F)cc1 | CC#CC(=O)[CH]c1ccc(C(F)(F)F)cc1 + [H] | 83.9
chloro: O=C(Cl)Cc1ccc(C(F)(F)F)cc1 | O=C(Cl)[CH]c1ccc(C(F)(F)F)cc1 + [H] | 84.1
2-thienyl: O=C(Cc1ccc(C(F)(F)F)cc1)c1cccs1 | O=C([CH]c1ccc(C(F)(F)F)cc1)c1cccs1 + [H] | 84.4
hydroxy: O=C(O)Cc1ccc(C(F)(F)F)cc1 | O=C(O)[CH]c1ccc(C(F)(F)F)cc1 + [H] | 84.5
carboxymethyl: O=C(O)CC(=O)Cc1ccc(C(F)(F)F)cc1 | O=C(O)CC(=O)[CH]c1ccc(C(F)(F)F)cc1 + [H] | 85.2